Calculated deprotonation enthalpies (isolated molecules, 298.15 K, from a machine-learned potential, ±0.4 kcal/mol):

CSCNC(=O)OCF

{"ion_formed": "CSC[N-]C(=O)OCF", "atom": "N", "deprotonation_enthalpy_kcal_per_mol": 347.0}

CC(O)C(O)S

{"ion_formed": "CC(O)C(O)[S-]", "atom": "S", "deprotonation_enthalpy_kcal_per_mol": 336.9}
{"ion_formed": "CC([O-])C(O)S", "atom": "O", "deprotonation_enthalpy_kcal_per_mol": 356.1}